Geometry of COC(=O)c1cccc2ccc(NC(C)=O)cc12, C14H13NO3, calculated (isolated molecules, Å, at the energy minimum):

31
COC(=O)c1cccc2ccc(NC(C)=O)cc12 C14H13NO3
O 0.87 0.39 2.52
H -0.85 0.66 -3.47
C -0.42 1.01 -1.39
H 1.11 -1.71 5.49
C 0.05 -1.75 -1.22
C -0.56 0.20 -2.54
C -0.05 0.45 -0.18
N -0.62 2.40 -1.41
H -2.25 4.78 -1.61
C 0.77 -0.81 2.43
O 0.84 -1.62 3.50
C 0.63 -3.73 0.03
H 0.07 1.08 0.69
C 0.57 -1.58 1.17
C 0.77 -2.95 1.19
H 0.15 -3.73 -2.05
H -0.44 2.86 -0.53
H -0.44 -1.77 -3.31
C -0.33 -1.14 -2.44
H 0.80 -4.80 0.09
C -1.26 4.64 -2.04
C 0.27 -3.14 -1.15
C 1.06 -0.93 4.74
C 0.20 -0.94 -0.06
H 0.23 -0.26 4.94
H -1.19 5.24 -2.93
H 1.98 -0.36 4.70
O -1.38 2.78 -3.53
C -1.09 3.19 -2.42
H 1.05 -3.41 2.12
H -0.52 4.97 -1.31

Rotational constants (GHz): 0.693, 0.246, 0.182